Geometry and vibrations, computed (gas phase, Å, at the energy minimum)

C=C[C@@H](C=O)OC(=O)C[SiH3], C6H10O3Si

Harmonic vibrations (cm^-1): 40, 51, 73, 97, 121, 145, 169, 179, 280, 320, 354, 398, 459, 530, 548, 624, 655, 705, 774, 820, 840, 881, 936, 942, 958, 961, 968, 970, 1013, 1023, 1099, 1141, 1182, 1195, 1264, 1291, 1314, 1353, 1400, 1452, 1463, 1692, 1786, 1800, 2254, 2280, 2288, 2954, 3070, 3077, 3146, 3150, 3175, 3246
Zero-point energy: 388.2 kJ/mol
Entropy at 298.15 K (vibrations below 60 cm^-1 counted as 60): 453.7 J/(mol K)
Rotational constants (GHz): 2.065, 0.652, 0.618

20
C=C[C@@H](C=O)OC(=O)C[SiH3]
C -3.071 0.853 1.740
C -2.212 0.178 0.981
C -0.744 0.459 0.960
C -0.017 -0.607 1.772
O 0.719 -1.426 1.289
O -0.302 0.417 -0.387
C 0.986 0.814 -0.562
O 1.628 1.340 0.309
C 1.471 0.466 -1.924
Si 2.067 -1.327 -1.994
H -2.749 1.689 2.348
H -4.118 0.590 1.769
H -2.538 -0.655 0.370
H -0.525 1.428 1.413
H -0.246 -0.589 2.851
H 0.670 0.584 -2.652
H 2.301 1.123 -2.177
H 3.105 -1.548 -0.975
H 0.935 -2.245 -1.792
H 2.639 -1.543 -3.337

C=C[C@@H](C=O)OC(=O)Cc1ccc(C)cc1, C13H14O3

Harmonic vibrations (cm^-1): 10, 15, 30, 31, 67, 76, 92, 113, 146, 152, 252, 279, 302, 323, 357, 383, 397, 412, 451, 461, 512, 625, 651, 656, 704, 726, 780, 802, 827, 847, 852, 879, 928, 956, 959, 966, 976, 984, 1009, 1013, 1020, 1042, 1065, 1113, 1131, 1156, 1193, 1204, 1224, 1244, 1268, 1290, 1315, 1322, 1333, 1350, 1364, 1403, 1418, 1445, 1463, 1483, 1497, 1502, 1555, 1625, 1665, 1692, 1791, 1806, 2944, 3038, 3070, 3083, 3105, 3128, 3145, 3150, 3169, 3170, 3176, 3185, 3188, 3246
Zero-point energy: 632.7 kJ/mol
Entropy at 298.15 K (vibrations below 60 cm^-1 counted as 60): 544.0 J/(mol K)
Rotational constants (GHz): 1.004, 0.263, 0.231

30
C=C[C@@H](C=O)OC(=O)Cc1ccc(C)cc1
C -3.849 0.970 1.884
C -2.958 1.727 1.248
C -2.555 1.492 -0.172
C -3.202 2.554 -1.053
O -2.600 3.455 -1.570
O -1.139 1.576 -0.250
C -0.619 1.163 -1.427
O -1.287 0.716 -2.322
C 0.882 1.279 -1.425
C 1.487 0.071 -0.749
C 1.650 -1.120 -1.453
C 2.171 -2.245 -0.827
C 2.543 -2.212 0.517
C 3.138 -3.420 1.183
C 2.371 -1.020 1.217
C 1.849 0.108 0.595
H -4.154 1.195 2.895
H -4.291 0.105 1.410
H -2.513 2.591 1.726
H -2.900 0.516 -0.518
H -4.297 2.448 -1.149
H 1.203 1.340 -2.461
H 1.167 2.189 -0.902
H 1.359 -1.167 -2.495
H 2.290 -3.162 -1.390
H 2.772 -4.339 0.728
H 4.225 -3.417 1.094
H 2.894 -3.443 2.244
H 2.646 -0.973 2.263
H 1.715 1.022 1.158

C=C[C@@H](C=O)OC(=O)Cc1ccco1, C10H10O4

Harmonic vibrations (cm^-1): 20, 40, 50, 64, 86, 102, 148, 153, 233, 272, 312, 333, 364, 404, 557, 574, 610, 616, 628, 688, 741, 748, 782, 822, 860, 879, 900, 923, 929, 961, 969, 1004, 1019, 1029, 1031, 1050, 1105, 1174, 1184, 1197, 1245, 1266, 1279, 1308, 1323, 1339, 1373, 1411, 1426, 1453, 1456, 1550, 1651, 1693, 1794, 1814, 2939, 3034, 3073, 3128, 3158, 3170, 3256, 3259, 3269, 3293
Zero-point energy: 481.6 kJ/mol
Entropy at 298.15 K (vibrations below 60 cm^-1 counted as 60): 489.6 J/(mol K)
Rotational constants (GHz): 1.127, 0.486, 0.403

24
C=C[C@@H](C=O)OC(=O)Cc1ccco1
C -0.525 1.909 -1.750
C 0.665 1.498 -2.180
C 1.492 0.448 -1.502
C 2.843 1.024 -1.106
O 3.249 1.057 0.024
O 0.810 -0.020 -0.358
C 1.254 -1.191 0.140
O 2.104 -1.861 -0.378
C 0.556 -1.529 1.437
C -0.857 -1.086 1.494
C -1.522 -0.175 2.245
C -2.879 -0.185 1.782
C -2.927 -1.101 0.787
O -1.703 -1.665 0.596
H -0.978 1.489 -0.864
H -1.066 2.671 -2.290
H 1.107 1.925 -3.072
H 1.691 -0.382 -2.187
H 3.434 1.424 -1.948
H 0.652 -2.603 1.583
H 1.112 -1.030 2.232
H -1.097 0.434 3.023
H -3.701 0.406 2.144
H -3.712 -1.459 0.148